Calculated tautomers (gas phase, 298.15 K, from a machine-learned potential, ±2 kJ/mol):

tautomer A: tautomer B; ΔH (A to B) (kJ/mol); ΔG (A to B) (kJ/mol)
COCC=CC(=O)CC1CC1: COCC=CC(O)=CC1CC1; 29; 31
COCC=CC(=O)CCc1ccccc1: COCC=CC(O)=CCc1ccccc1; 42; 44